## Conformers (computed, gas phase, atoms numbered as in the SMILES, hydrogens last, from a machine-learned potential, ±0.4 kJ/mol)

### CC(C)[C@H](F)Cc1ccc(C(F)(F)F)cc1

conformer: shape, ΔE (kJ/mol)
1: C1-C2-C4-F5 -179°; C2-C4-C6-C7 50°; C4-C6-C7-C8 -115°; C9-C10-C11-F12 -90°, 0.0
2: C1-C2-C4-F5 -177°; C2-C4-C6-C7 -178°; C4-C6-C7-C8 -87°; C9-C10-C11-F12 -123°, 1.7
3: C1-C2-C4-F5 -177°; C2-C4-C6-C7 -179°; C4-C6-C7-C8 -80°; C9-C10-C11-F12 -37°, 1.8
4: C1-C2-C4-F5 71°; C2-C4-C6-C7 -69°; C4-C6-C7-C8 -65°; C9-C10-C11-F12 154°, 6.4
5: C1-C2-C4-F5 180°; C2-C4-C6-C7 -87°; C4-C6-C7-C8 -58°; C9-C10-C11-F12 34°, 7.3

### C#CC/C=C/[C@H]([SiH3])OC=C

1: C2-C3-C4-C5 2°; C4-C5-C6-Si7 107°; C5-C6-O8-C9 -80°; C6-O8-C9-C10 5°, 0.0
2: C2-C3-C4-C5 -1°; C4-C5-C6-Si7 -97°; C5-C6-O8-C9 -74°; C6-O8-C9-C10 1°, 2.5
3: C2-C3-C4-C5 0°; C4-C5-C6-Si7 108°; C5-C6-O8-C9 -74°; C6-O8-C9-C10 176°, 3.6
4: C2-C3-C4-C5 123°; C4-C5-C6-Si7 -97°; C5-C6-O8-C9 -74°; C6-O8-C9-C10 1°, 4.3
5: C2-C3-C4-C5 -123°; C4-C5-C6-Si7 -98°; C5-C6-O8-C9 -75°; C6-O8-C9-C10 1°, 4.6

### C#CC/C=C\[C@H]([SiH3])OC=C

1: C2-C3-C4-C5 -111°; C4-C5-C6-Si7 -90°; C5-C6-O8-C9 -73°; C6-O8-C9-C10 1°, 0.0
2: C2-C3-C4-C5 116°; C4-C5-C6-Si7 -86°; C5-C6-O8-C9 -74°; C6-O8-C9-C10 1°, 1.3
3: C2-C3-C4-C5 -146°; C4-C5-C6-Si7 86°; C5-C6-O8-C9 -72°; C6-O8-C9-C10 3°, 2.4
4: C2-C3-C4-C5 115°; C4-C5-C6-Si7 84°; C5-C6-O8-C9 -73°; C6-O8-C9-C10 1°, 4.2
5: C2-C3-C4-C5 -100°; C4-C5-C6-Si7 -108°; C5-C6-O8-C9 -69°; C6-O8-C9-C10 -177°, 8.3

### FC(F)(F)c1ccc(C[P@H]c2ccncc2)cc1

1: F1-C2-C5-C6 -23°; C7-C8-C9-P10 -95°; C8-C9-P10-C11 48°; C9-P10-C11-C12 87°, 0.0
2: F1-C2-C5-C6 94°; C7-C8-C9-P10 -95°; C8-C9-P10-C11 46°; C9-P10-C11-C12 -92°, 0.1
3: F1-C2-C5-C6 98°; C7-C8-C9-P10 82°; C8-C9-P10-C11 49°; C9-P10-C11-C12 -93°, 0.2
4: F1-C2-C5-C6 109°; C7-C8-C9-P10 83°; C8-C9-P10-C11 50°; C9-P10-C11-C12 -91°, 0.3
5: F1-C2-C5-C6 -176°; C7-C8-C9-P10 -94°; C8-C9-P10-C11 47°; C9-P10-C11-C12 86°, 0.3